Calculated effects of one substituent (isolated molecules, 298.15 K, machine-learned potential, ±0.03 eV)

Bond dissociation enthalpy

substituent	molecule	product	bond dissociation enthalpy (eV)
benzyl	CSN1CCN(Cc2ccccc2)CC1	CSN1[CH]CN(Cc2ccccc2)CC1 + [H]	4.016
chloro	CSN1CCN(Cl)CC1	CSN1[CH]CN(Cl)CC1 + [H]	4.067
aminomethyl	CSN1CCN(CN)CC1	CSN1[CH]CN(CN)CC1 + [H]	4.063
isopropyl	CSN1CCN(C(C)C)CC1	CSN1[CH]CN(C(C)C)CC1 + [H]	4.083
methyl	CSN1CCN(C)CC1	CSN1[CH]CN(C)CC1 + [H]	4.018
H	CSN1CCNCC1	CSN1[CH]CNCC1 + [H]	4.062
nitro	CSN1CCN([N+](=O)[O-])CC1	CSN1[CH]CN([N+](=O)[O-])CC1 + [H]	4.069
amino	CSN1CCN(N)CC1	CSN1[CH]CN(N)CC1 + [H]	4.008
cyano	CSN1CCN(C#N)CC1	CSN1[CH]CN(C#N)CC1 + [H]	4.067
ethynyl	C#CN1CCN(SC)CC1	C#CN1C[CH]N(SC)CC1 + [H]	4.077
methylsulfonyl	CSN1CCN(S(C)(=O)=O)CC1	CSN1[CH]CN(S(C)(=O)=O)CC1 + [H]	4.092
formyl	CSN1CCN(C=O)CC1	CSN1[CH]CN(C=O)CC1 + [H]	4.090

Hydrogenation of the C=O bond with [H][H]

substituent	molecule	product	reaction enthalpy (eV)
H	O=CC[N+](=O)[O-]	O=[N+]([O-])CCO	-1.012
difluoromethyl	O=C(C[N+](=O)[O-])C(F)F	O=[N+]([O-])CC(O)C(F)F	-1.114
benzyl	O=C(Cc1ccccc1)C[N+](=O)[O-]	O=[N+]([O-])CC(O)Cc1ccccc1	-0.862
propargyl	C#CCC(=O)C[N+](=O)[O-]	C#CCC(O)C[N+](=O)[O-]	-0.933
ethynyl	C#CC(=O)C[N+](=O)[O-]	C#CC(O)C[N+](=O)[O-]	-0.918
cyanomethyl	N#CCC(=O)C[N+](=O)[O-]	N#CCC(O)C[N+](=O)[O-]	-0.994

Proton affinity

substituent	molecule	product	proton affinity (eV)
acetoxy	CC(=O)Oc1ccnc(C(C)(C)C)n1	CC(=O)Oc1ccnc(C(C)(C)C)[nH+]1	9.708
trifluoromethyl	CC(C)(C)c1nccc(C(F)(F)F)n1	CC(C)(C)c1nccc(C(F)(F)F)[nH+]1	9.210
ethyl	CCc1ccnc(C(C)(C)C)n1	CCc1ccnc(C(C)(C)C)[nH+]1	9.827
hydroxymethyl	CC(C)(C)c1nccc(CO)n1	CC(C)(C)c1nccc(CO)[nH+]1	9.832
isopropenyl	C=C(C)c1ccnc(C(C)(C)C)n1	C=C(C)c1ccnc(C(C)(C)C)[nH+]1	9.832
cyano	CC(C)(C)c1nccc(C#N)n1	CC(C)(C)c1nccc(C#N)[nH+]1	9.092
formyl	CC(C)(C)c1nccc(C=O)n1	CC(C)(C)c1nccc(C=O)[nH+]1	9.472
hydroxy	CC(C)(C)c1nccc(O)n1	CC(C)(C)c1nccc(O)[nH+]1	9.408
nitro	CC(C)(C)c1nccc([N+](=O)[O-])n1	CC(C)(C)c1nccc([N+](=O)[O-])[nH+]1	9.087
bromo	CC(C)(C)c1nccc(Br)n1	CC(C)(C)c1nccc(Br)[nH+]1	9.409
acetamido	CC(=O)Nc1ccnc(C(C)(C)C)n1	CC(=O)Nc1ccnc(C(C)(C)C)[nH+]1	9.921
ethynyl	C#Cc1ccnc(C(C)(C)C)n1	C#Cc1ccnc(C(C)(C)C)[nH+]1	9.661